# Acidities (computed, isolated molecules, 298.15 K, ±2 kJ/mol)

## CNC(=O)C(N)COC

ion formed	atom	deprotonation enthalpy (kJ/mol)
C[N-]C(=O)C(N)COC	N	1493.7
CNC(=O)[C-](N)COC	C	1554.4
CNC(=O)C([NH-])COC	N	1583.5

## CNC(=O)C(N)Cc1ccccc1

ion formed	atom	deprotonation enthalpy (kJ/mol)
C[N-]C(=O)C(N)Cc1ccccc1	N	1490.5
CNC(=O)[C-](N)Cc1ccccc1	C	1563.7
CNC(=O)C([NH-])Cc1ccccc1	N	1570.7